Bond strengths of CC(=O)OC1CSCS1 (computed, gas phase, 298.15 K, ±0.02 eV)

bond: radicals formed; bond dissociation enthalpy (eV)
- C-O: CC([O])=O + [CH]1CSCS1; 3.487
- C-H: CC(=O)OC1CS[CH]S1 + [H] (hydrogen atom); 3.789
- C-H: CC(=O)OC1[CH]SCS1 + [H] (hydrogen atom); 3.925
- C-C: [CH3] (methyl radical) + O=[C]OC1CSCS1; 4.099
- C-O: C[C]=O (acetyl radical) + [O]C1CSCS1; 4.135
- C-H: CC(=O)O[C]1CSCS1 + [H] (hydrogen atom); 4.170
- C-H: [CH2]C(=O)OC1CSCS1 + [H] (hydrogen atom); 4.277